# Bond lengths and angles, computed (isolated molecules, atoms numbered as in the SMILES, hydrogens last)

## NC(=O)[C@@]12CCNCC[C@@]13CCN[C@H]3C2

bond: length (Å)
- N1-C2: 1.351
- C2=O3: 1.222
- C2-C4: 1.533
- C4-C5: 1.534
- C5-C6: 1.545
- C6-N7: 1.466
- N7-C8: 1.462
- C8-C9: 1.522
- C9-C10: 1.518
- C10-C11: 1.530
- C11-C12: 1.526
- C12-N13: 1.466
- N13-C14: 1.456
- C14-C15: 1.547
- C10-C4: 1.588
- C15-C4: 1.546
- C14-C10: 1.555

angle: value (degrees)
- N1-C2-O3: 122.2
- N1-C2-C4: 115.8
- O3-C2-C4: 121.9
- C2-C4-C5: 110.9
- C2-C4-C10: 118.1
- C2-C4-C15: 111.3
- C5-C4-C10: 113.3
- C5-C4-C15: 112.2
- C10-C4-C15: 89.3
- C4-C5-C6: 117.6
- C5-C6-N7: 114.4
- C6-N7-C8: 116.0
- N7-C8-C9: 111.8
- C8-C9-C10: 114.7

## NC(=O)[C@@]12CCNCC[C@]13CCN[C@H]3C2

bond: length (Å)
- N1-C2: 1.377
- C2=O3: 1.218
- C2-C4: 1.541
- C4-C5: 1.514
- C5-C6: 1.568
- C6-N7: 1.473
- N7-C8: 1.475
- C8-C9: 1.549
- C9-C10: 1.519
- C10-C11: 1.548
- C11-C12: 1.594
- C12-N13: 1.507
- N13-C14: 1.453
- C14-C15: 1.527
- C10-C4: 1.604
- C15-C4: 1.594
- C14-C10: 1.517

angle: value (degrees)
- N1-C2-O3: 119.0
- N1-C2-C4: 115.6
- O3-C2-C4: 123.8
- C2-C4-C5: 111.3
- C2-C4-C10: 119.9
- C2-C4-C15: 103.4
- C5-C4-C10: 105.2
- C5-C4-C15: 128.2
- C10-C4-C15: 88.4
- C4-C5-C6: 104.2
- C5-C6-N7: 113.1
- C6-N7-C8: 119.9
- N7-C8-C9: 114.5
- C8-C9-C10: 104.5

## C=C/C=C(\C(=O)SC)[N+](=O)[O-]

bond: length (Å)
- C1=C2: 1.339
- C2-C3: 1.448
- C3=C4: 1.337
- C4-C5: 1.501
- C5=O6: 1.206
- C5-S7: 1.754
- S7-C8: 1.798
- C4-N9: 1.462
- N9=O10: 1.223
- N9-O11: 1.221

angle: value (degrees)
- C1-C2-C3: 121.4
- C2-C3-C4: 124.3
- C3-C4-C5: 126.3
- C3-C4-N9: 119.5
- C5-C4-N9: 114.2
- C4-C5-O6: 122.4
- C4-C5-S7: 113.0
- O6-C5-S7: 124.6
- C5-S7-C8: 98.5
- C4-N9-O10: 115.9
- C4-N9-O11: 118.7
- O10-N9-O11: 125.4

## C#CCC/C(O)=C/C(=C)C

bond: length (Å)
- C1#C2: 1.205
- C2-C3: 1.461
- C3-C4: 1.536
- C4-C5: 1.491
- C5-O6: 1.361
- C5=C7: 1.342
- C7-C8: 1.469
- C8=C9: 1.342
- C8-C10: 1.502

angle: value (degrees)
- C1-C2-C3: 178.5
- C2-C3-C4: 112.3
- C3-C4-C5: 112.2
- C4-C5-O6: 111.4
- C4-C5-C7: 124.3
- O6-C5-C7: 124.3
- C5-C7-C8: 124.9
- C7-C8-C9: 123.3
- C7-C8-C10: 115.3
- C9-C8-C10: 121.4

## C#CCC/C(O)=C\C(=C)C

bond: length (Å)
- C1#C2: 1.205
- C2-C3: 1.460
- C3-C4: 1.536
- C4-C5: 1.491
- C5-O6: 1.370
- C5=C7: 1.341
- C7-C8: 1.469
- C8=C9: 1.339
- C8-C10: 1.503

angle: value (degrees)
- C1-C2-C3: 178.5
- C2-C3-C4: 111.8
- C3-C4-C5: 111.6
- C4-C5-O6: 110.3
- C4-C5-C7: 127.6
- O6-C5-C7: 122.1
- C5-C7-C8: 127.1
- C7-C8-C9: 123.6
- C7-C8-C10: 115.0
- C9-C8-C10: 121.3

## CC(=O)Oc1cc([C@@H]2CO2)[nH]n1

bond: length (Å)
- C1-C2: 1.498
- C2=O3: 1.199
- C2-O4: 1.359
- O4-C5: 1.369
- C5:C6: 1.410
- C6:C7: 1.380
- C7-C8: 1.473
- C8-C9: 1.466
- C9-O10: 1.432
- C7:N11: 1.347
- N11:N12: 1.345
- N12:C5: 1.321
- O10-C8: 1.430

angle: value (degrees)
- C1-C2-O3: 126.0
- C1-C2-O4: 109.4
- O3-C2-O4: 124.6
- C2-O4-C5: 120.6
- O4-C5-C6: 131.4
- O4-C5-N12: 115.2
- C6-C5-N12: 113.3
- C5-C6-C7: 103.1
- C6-C7-C8: 132.3
- C6-C7-N11: 106.9
- C8-C7-N11: 120.7
- C7-C8-C9: 120.8
- C7-C8-O10: 114.3
- C9-C8-O10: 59.2